Computed proton affinities (isolated molecules, 298.15 K, ±0.02 eV):

**CC(C)C(O)C(O)CS(C)=O**

| ion formed | atom | proton affinity (eV) |
| --- | --- | --- |
| CC(C)C(O)C(O)CS(C)=[OH+] | O | 9.475 |

**CC(C)C(O)C(O)Cc1ccncc1**

| ion formed | atom | proton affinity (eV) |
| --- | --- | --- |
| CC(C)C(O)C(O)Cc1cc[nH+]cc1 | N | 9.988 |
| CC(C)C(O)C([OH2+])Cc1ccncc1 | O | 8.687 |
| CC(C)C([OH2+])C(O)Cc1ccncc1 | O | 8.615 |

**CC(O)C(N)O**

| ion formed | atom | proton affinity (eV) |
| --- | --- | --- |
| CC(O)C([NH3+])O | N | 9.466 |

**CC(O)C(O)B(O)O**

| ion formed | atom | proton affinity (eV) |
| --- | --- | --- |
| CC(O)C([OH2+])B(O)O | O | 8.693 |
| CC([OH2+])C(O)B(O)O | O | 8.647 |